Bond strengths (calculated, gas phase, 298.15 K, machine-learned potential, ±0.02 eV)

**NC(=O)CC(=O)NCC1CC1**

| bond | radicals formed | bond dissociation enthalpy (eV) |
| --- | --- | --- |
| C-N | amino radical, [NH2] + O=[C]CC(=O)NCC1CC1 | 4.398 |
| C-C | N[C]=O + [CH2]C(=O)NCC1CC1 | 3.749 |
| C-C | [CH2]C(N)=O + O=[C]NCC1CC1 | 3.761 |
| C-N | NC(=O)C[C]=O + [NH]CC1CC1 | 4.330 |
| C-N | [NH]C(=O)CC(N)=O + [CH2]C1CC1 | 4.168 |
| C-C | [CH2]NC(=O)CC(N)=O + [CH]1CC1 | 4.009 |
| N-H | [NH]C(=O)CC(=O)NCC1CC1 + hydrogen atom, [H] | 4.967 |
| C-H | NC(=O)[CH]C(=O)NCC1CC1 + hydrogen atom, [H] | 4.031 |
| N-H | NC(=O)CC(=O)[N]CC1CC1 + hydrogen atom, [H] | 4.710 |
| C-H | NC(=O)CC(=O)N[CH]C1CC1 + hydrogen atom, [H] | 4.019 |
| C-H | NC(=O)CC(=O)NC[C]1CC1 + hydrogen atom, [H] | 4.641 |
| C-H | NC(=O)CC(=O)NCC1[CH]C1 + hydrogen atom, [H] | 4.743 |

**CC(C)(C)NC(=O)O**

| bond | radicals formed | bond dissociation enthalpy (eV) |
| --- | --- | --- |
| C-C | methyl radical, [CH3] + C[C](C)NC(=O)O | 3.698 |
| C-N | tert-butyl radical, C[C](C)C + [NH]C(=O)O | 4.167 |
| C-N | CC(C)(C)[NH] + O=[C]O | 4.399 |
| C-O | CC(C)(C)N[C]=O + hydroxyl radical, [OH] | 4.700 |
| C-H | [CH2]C(C)(C)NC(=O)O + hydrogen atom, [H] | 4.484 |
| N-H | CC(C)(C)[N]C(=O)O + hydrogen atom, [H] | 4.707 |
| O-H | CC(C)(C)NC([O])=O + hydrogen atom, [H] | 4.765 |

**CC(=O)NCNC(=O)C(CN)CC1CC1**

| bond | radicals formed | bond dissociation enthalpy (eV) |
| --- | --- | --- |
| C-C | methyl radical, [CH3] + NCC(CC1CC1)C(=O)NCN[C]=O | 3.852 |
| C-N | acetyl radical, C[C]=O + [NH]CNC(=O)C(CN)CC1CC1 | 4.312 |
| C-N | CC([NH])=O + [CH2]NC(=O)C(CN)CC1CC1 | 4.024 |
| C-N | [CH2]NC(C)=O + [NH]C(=O)C(CN)CC1CC1 | 4.131 |
| C-N | CC(=O)NC[NH] + NCC([C]=O)CC1CC1 | 4.371 |
| C-C | CC(=O)NCN[C]=O + NC[CH]CC1CC1 | 3.920 |
| C-C | CC(=O)NCNC(=O)[CH]CC1CC1 + [CH2]N | 3.381 |
| C-N | [CH2]C(CC1CC1)C(=O)NCNC(C)=O + amino radical, [NH2] | 3.742 |
| C-C | CC(=O)NCNC(=O)[CH]CN + [CH2]C1CC1 | 3.571 |
| C-C | [CH2]C(CN)C(=O)NCNC(C)=O + [CH]1CC1 | 4.262 |
| C-H | [CH2]C(=O)NCNC(=O)C(CN)CC1CC1 + hydrogen atom, [H] | 4.291 |
| N-H | CC(=O)[N]CNC(=O)C(CN)CC1CC1 + hydrogen atom, [H] | 4.706 |
| C-H | CC(=O)N[CH]NC(=O)C(CN)CC1CC1 + hydrogen atom, [H] | 4.064 |
| N-H | CC(=O)NC[N]C(=O)C(CN)CC1CC1 + hydrogen atom, [H] | 4.836 |
| C-H | CC(=O)NCNC(=O)[C](CN)CC1CC1 + hydrogen atom, [H] | 3.999 |
| C-H | CC(=O)NCNC(=O)C([CH]N)CC1CC1 + hydrogen atom, [H] | 4.005 |
| N-H | CC(=O)NCNC(=O)C(C[NH])CC1CC1 + hydrogen atom, [H] | 4.303 |
| C-H | CC(=O)NCNC(=O)C([CH]C1CC1)CN + hydrogen atom, [H] | 4.225 |
| C-H | CC(=O)NCNC(=O)C(CN)C[C]1CC1 + hydrogen atom, [H] | 4.553 |
| C-H | CC(=O)NCNC(=O)C(CN)CC1[CH]C1 + hydrogen atom, [H] | 4.713 |

**CC(=O)NN1CCN(C#N)CC1**

| bond | radicals formed | bond dissociation enthalpy (eV) |
| --- | --- | --- |
| C-C | methyl radical, [CH3] + N#CN1CCN(N[C]=O)CC1 | 3.800 |
| C-N | acetyl radical, C[C]=O + N#CN1CCN([NH])CC1 | 3.312 |
| N-N | CC([NH])=O + N#CN1CC[N]CC1 | 3.100 |
| C-N | CC(=O)NN1CC[N]CC1 + [C]#N | 4.783 |
| C-H | [CH2]C(=O)NN1CCN(C#N)CC1 + hydrogen atom, [H] | 4.267 |
| N-H | CC(=O)[N]N1CCN(C#N)CC1 + hydrogen atom, [H] | 3.696 |
| C-H | CC(=O)NN1[CH]CN(C#N)CC1 + hydrogen atom, [H] | 4.126 |
| C-H | CC(=O)NN1C[CH]N(C#N)CC1 + hydrogen atom, [H] | 4.159 |

**CC=Cc1cccc(C(C)(C)C)c1**

| bond | radicals formed | bond dissociation enthalpy (eV) |
| --- | --- | --- |
| C-C | methyl radical, [CH3] + [CH]=Cc1cccc(C(C)(C)C)c1 | 4.442 |
| C-C | [CH]=CC + CC(C)(C)c1c[c]ccc1 | 5.044 |
| C-C | CC=Cc1c[c]ccc1 + tert-butyl radical, C[C](C)C | 4.256 |
| C-C | CC=Cc1cccc([C](C)C)c1 + methyl radical, [CH3] | 3.286 |
| C-H | [CH2]C=Cc1cccc(C(C)(C)C)c1 + hydrogen atom, [H] | 3.587 |
| C-H | C[C]=Cc1cccc(C(C)(C)C)c1 + hydrogen atom, [H] | 4.674 |
| C-H | CC=[C]c1cccc(C(C)(C)C)c1 + hydrogen atom, [H] | 4.517 |
| C-H | CC=Cc1[c]ccc(C(C)(C)C)c1 + hydrogen atom, [H] | 4.872 |
| C-H | CC=Cc1c[c]cc(C(C)(C)C)c1 + hydrogen atom, [H] | 4.869 |
| C-H | CC=Cc1cc[c]c(C(C)(C)C)c1 + hydrogen atom, [H] | 4.845 |
| C-H | [CH2]C(C)(C)c1cccc(C=CC)c1 + hydrogen atom, [H] | 4.426 |
| C-H | CC=Cc1[c]c(C(C)(C)C)ccc1 + hydrogen atom, [H] | 4.800 |

**O=C(NCC1CC1)OC[N+](=O)[O-]**

| bond | radicals formed | bond dissociation enthalpy (eV) |
| --- | --- | --- |
| C-N | O=[C]OC[N+](=O)[O-] + [NH]CC1CC1 | 4.645 |
| C-N | [NH]C(=O)OC[N+](=O)[O-] + [CH2]C1CC1 | 4.190 |
| C-C | [CH2]NC(=O)OC[N+](=O)[O-] + [CH]1CC1 | 4.087 |
| C-O | O=[C]NCC1CC1 + [O]C[N+](=O)[O-] | 4.328 |
| C-O | [O]C(=O)NCC1CC1 + [CH2][N+](=O)[O-] | 3.851 |
| N-H | O=C([N]CC1CC1)OC[N+](=O)[O-] + hydrogen atom, [H] | 4.738 |
| C-H | O=C(N[CH]C1CC1)OC[N+](=O)[O-] + hydrogen atom, [H] | 4.080 |
| C-H | O=C(NC[C]1CC1)OC[N+](=O)[O-] + hydrogen atom, [H] | 4.631 |
| C-H | O=C(NCC1[CH]C1)OC[N+](=O)[O-] + hydrogen atom, [H] | 4.720 |
| C-H | O=C(NCC1CC1)O[CH][N+](=O)[O-] + hydrogen atom, [H] | 4.305 |
| C-N | [CH2]OC(=O)NCC1CC1 + O=[N+][O-] | 2.605 |